# Tautomeric equilibria (calculated, isolated molecules, 298.15 K, machine-learned potential, ±2 kJ/mol)

{"tautomer_a": "CC1CCCC1C=O", "tautomer_b": "CC1CCCC1=CO", "delta_h_a_to_b_kj_per_mol": 28.4, "delta_g_a_to_b_kj_per_mol": 29.1}
{"tautomer_a": "Oc1cc2cccc(Cl)c2[nH]1", "tautomer_b": "OC1=Nc2c(Cl)cccc2C1", "delta_h_a_to_b_kj_per_mol": 1.4, "delta_g_a_to_b_kj_per_mol": 3.0}
{"tautomer_a": "Oc1cc2cccc(Cl)c2[nH]1", "tautomer_b": "O=C1Cc2cccc(Cl)c2N1", "delta_h_a_to_b_kj_per_mol": -51.0, "delta_g_a_to_b_kj_per_mol": -50.6}
{"tautomer_a": "CCc1ccnc(C(=O)OC)n1", "tautomer_b": "C=CC1=CC=NC(=C(O)OC)N1", "delta_h_a_to_b_kj_per_mol": 185.6, "delta_g_a_to_b_kj_per_mol": 182.4}
{"tautomer_a": "CCc1ccnc(C(=O)OC)n1", "tautomer_b": "C=CC1=NC(C(=O)OC)NC=C1", "delta_h_a_to_b_kj_per_mol": 109.5, "delta_g_a_to_b_kj_per_mol": 109.1}
{"tautomer_a": "CCc1ccnc(C(=O)OC)n1", "tautomer_b": "CC=C1C=CNC(C(=O)OC)=N1", "delta_h_a_to_b_kj_per_mol": 53.6, "delta_g_a_to_b_kj_per_mol": 51.5}